Calculated enthalpies of isomers of C9H15NO (gas phase, 298.15 K, machine-learned potential, ±0.2 kcal/mol)

isomer: relative enthalpy (kcal/mol)
- CC(=O)CN(C)/C=C\C1CC1: 3.8
- CC(=O)CN(C)/C=C/C1CC1: 0.0